Computed bond strengths (gas phase, 298.15 K, some bonds left out, ±0.5 kcal/mol):

COC=CO[N+](=O)[O-]

bond	radicals formed	bond dissociation enthalpy (kcal/mol)
C-O	[CH3] + [O]C=CO[N+](=O)[O-]	59.9
C-O	C[O] + [CH]=CO[N+](=O)[O-]	101.7
C-O	[CH]=COC + [O][N+](=O)[O-]	91.3
C-H	[CH2]OC=CO[N+](=O)[O-] + [H]	99.2
C-H	CO[C]=CO[N+](=O)[O-] + [H]	111.3
N-O	COC=C[O] + O=[N+][O-]	9.2

COC=CS

bond	radicals formed	bond dissociation enthalpy (kcal/mol)
C-O	[CH3] + [O]C=CS	51.3
C-O	C[O] + [CH]=CS	99.9
C-S	[CH]=COC + [SH]	86.6
C-H	[CH2]OC=CS + [H]	97.1
C-H	CO[C]=CS + [H]	108.6
C-H	COC=[C]S + [H]	103.7
S-H	COC=C[S] + [H]	75.4

COC=Cc1ccco1

bond	radicals formed	bond dissociation enthalpy (kcal/mol)
C-O	[CH3] + [O]C=Cc1ccco1	51.8
C-O	C[O] + [CH]=Cc1ccco1	102.0
C-C	[CH]=COC + [c]1ccco1	127.1
C-H	[CH2]OC=Cc1ccco1 + [H]	98.0
C-H	CO[C]=Cc1ccco1 + [H]	110.5
C-H	COC=[C]c1ccco1 + [H]	104.1
C-H	COC=Cc1[c]cco1 + [H]	120.0
C-H	COC=Cc1c[c]co1 + [H]	119.8
C-H	COC=Cc1cc[c]o1 + [H]	119.9

COC=Cc1cccs1

bond	radicals formed	bond dissociation enthalpy (kcal/mol)
C-O	[CH3] + [O]C=Cc1cccs1	51.0
C-O	C[O] + [CH]=Cc1cccs1	100.6
C-C	[CH]=COC + [c]1cccs1	122.6
C-H	[CH2]OC=Cc1cccs1 + [H]	97.8
C-H	CO[C]=Cc1cccs1 + [H]	109.1
C-H	COC=[C]c1cccs1 + [H]	102.2
C-H	COC=Cc1[c]ccs1 + [H]	115.6
C-H	COC=Cc1c[c]cs1 + [H]	115.4
C-H	COC=Cc1cc[c]s1 + [H]	117.3